# Computed acidities (isolated molecules, 298.15 K, machine-learned potential, ±2 kJ/mol)

## O=C1OCCC1c1ccc(F)cc1

ion formed: atom | deprotonation enthalpy (kJ/mol)
- O=C1OCC[C-]1c1ccc(F)cc1: C | 1451.0

## O=C1OCCC1c1ccc([N+](=O)[O-])cc1

- O=C1OCC[C-]1c1ccc([N+](=O)[O-])cc1: C | 1384.0

## O=C1OCCC1c1ccco1

- O=C1OCC[C-]1c1ccco1: C | 1465.6

## O=CC1C(=O)OCC1c1ccco1

- O=C[C-]1C(=O)OCC1c1ccco1: C | 1396.8